## Proton affinities (calculated, gas phase, 298.15 K, machine-learned potential, ±0.5 kcal/mol)

### NCCc1ccc(C(F)(F)F)cc1

| ion formed | atom | proton affinity (kcal/mol) |
| --- | --- | --- |
| [NH3+]CCc1ccc(C(F)(F)F)cc1 | N | 217.8 |

### CSCC(C)CF

| ion formed | atom | proton affinity (kcal/mol) |
| --- | --- | --- |
| C[SH+]CC(C)CF | S | 204.8 |

### Nc1cccc(C(=O)OCBr)c1

| ion formed | atom | proton affinity (kcal/mol) |
| --- | --- | --- |
| [NH3+]c1cccc(C(=O)OCBr)c1 | N | 207.9 |
| Nc1cccc(C(=[OH+])OCBr)c1 | O | 202.5 |

### OCCCO

| ion formed | atom | proton affinity (kcal/mol) |
| --- | --- | --- |
| OCCC[OH2+] | O | 204.2 |

### CC(O)=CCc1ccccc1

| ion formed | atom | proton affinity (kcal/mol) |
| --- | --- | --- |
| CC([OH2+])=CCc1ccccc1 | O | 193.6 |

### CC#CCN(C=O)CCC(C)=O

| ion formed | atom | proton affinity (kcal/mol) |
| --- | --- | --- |
| CC#CCN(C=[OH+])CCC(C)=O | O | 223.5 |